## Calculated bond strengths (isolated molecules, 298.15 K, some bonds left out, from a machine-learned potential, ±2 kJ/mol)

### CC(=O)NN1CC(N)CC1=O

bond	radicals formed	bond dissociation enthalpy (kJ/mol)
C-C	[CH3] (methyl radical) + NC1CC(=O)N(N[C]=O)C1	380
C-N	C[C]=O (acetyl radical) + [NH]N1CC(N)CC1=O	317
N-N	CC([NH])=O + NC1C[N]C(=O)C1	345
C-N	CC(=O)NN1C[CH]CC1=O + [NH2] (amino radical)	359
C-H	[CH2]C(=O)NN1CC(N)CC1=O + [H] (hydrogen atom)	414
N-H	CC(=O)[N]N1CC(N)CC1=O + [H] (hydrogen atom)	384
C-H	CC(=O)NN1[CH]C(N)CC1=O + [H] (hydrogen atom)	395
C-H	CC(=O)NN1C[C](N)CC1=O + [H] (hydrogen atom)	390
N-H	CC(=O)NN1CC([NH])CC1=O + [H] (hydrogen atom)	423
C-H	CC(=O)NN1CC(N)[CH]C1=O + [H] (hydrogen atom)	404

### CC(CCC(F)(F)F)CC(=O)O

bond	radicals formed	bond dissociation enthalpy (kJ/mol)
C-C	[CH3] (methyl radical) + O=C(O)C[CH]CCC(F)(F)F	371
C-C	C[CH]CC(=O)O + [CH2]CC(F)(F)F	371
C-C	[CH2]C(C)CC(=O)O + [CH2]C(F)(F)F	389
C-C	[CH2]CC(C)CC(=O)O + F[C](F)F	422
C-F	CC(CC[C](F)F)CC(=O)O + [F] (fluorine atom)	535
C-C	C[CH]CCC(F)(F)F + [CH2]C(=O)O	353
C-C	[CH2]C(C)CCC(F)(F)F + O=[C]O	390
C-O	CC(C[C]=O)CCC(F)(F)F + [OH] (hydroxyl radical)	459
C-H	[CH2]C(CCC(F)(F)F)CC(=O)O + [H] (hydrogen atom)	425
C-H	C[C](CCC(F)(F)F)CC(=O)O + [H] (hydrogen atom)	408
C-H	CC([CH]CC(F)(F)F)CC(=O)O + [H] (hydrogen atom)	418
C-H	CC(C[CH]C(F)(F)F)CC(=O)O + [H] (hydrogen atom)	424
C-H	CC([CH]C(=O)O)CCC(F)(F)F + [H] (hydrogen atom)	394
O-H	CC(CCC(F)(F)F)CC([O])=O + [H] (hydrogen atom)	460

### C#Cc1cocc1C(=O)OC

bond	radicals formed	bond dissociation enthalpy (kJ/mol)
C-C	[C]#C + COC(=O)c1[c]coc1	611
C-C	C#Cc1[c]coc1 + CO[C]=O	477
C-O	C#Cc1cocc1[C]=O + C[O] (methoxy radical)	418
C-O	C#Cc1cocc1C([O])=O + [CH3] (methyl radical)	369
C-H	[C]#Cc1cocc1C(=O)OC + [H] (hydrogen atom)	546
C-H	C#Cc1[c]occ1C(=O)OC + [H] (hydrogen atom)	507
C-H	C#Cc1co[c]c1C(=O)OC + [H] (hydrogen atom)	506
C-H	C#Cc1cocc1C(=O)O[CH2] + [H] (hydrogen atom)	415

### CCc1cnccn1

bond	radicals formed	bond dissociation enthalpy (kJ/mol)
C-C	[CH3] (methyl radical) + [CH2]c1cnccn1	330
C-C	[CH2]C (ethyl radical) + [c]1cnccn1	416
C-H	[CH2]Cc1cnccn1 + [H] (hydrogen atom)	428
C-H	C[CH]c1cnccn1 + [H] (hydrogen atom)	365
C-H	CCc1[c]nccn1 + [H] (hydrogen atom)	447
C-H	CCc1cn[c]cn1 + [H] (hydrogen atom)	451
C-H	CCc1cnc[c]n1 + [H] (hydrogen atom)	448

### N#Cc1ncoc1C(=O)Cc1cnsn1

bond	radicals formed	bond dissociation enthalpy (kJ/mol)
C-C	[C]#N + O=C(Cc1cnsn1)c1[c]nco1	565
C-C	N#Cc1[c]ocn1 + O=[C]Cc1cnsn1	445
C-C	N#Cc1ncoc1[C]=O + [CH2]c1cnsn1	314
C-C	[CH2]C(=O)c1ocnc1C#N + [c]1cnsn1	407
C-H	N#Cc1n[c]oc1C(=O)Cc1cnsn1 + [H] (hydrogen atom)	501
C-H	N#Cc1ncoc1C(=O)[CH]c1cnsn1 + [H] (hydrogen atom)	351
C-H	N#Cc1ncoc1C(=O)Cc1[c]nsn1 + [H] (hydrogen atom)	473

### CN(C)C1CCCC1ON=O

bond	radicals formed	bond dissociation enthalpy (kJ/mol)
C-N	[CH3] (methyl radical) + C[N]C1CCCC1ON=O	327
C-N	C[N]C + O=NOC1[CH]CCC1	323
C-O	CN(C)C1[CH]CCC1 + [O]N=O	252
C-H	[CH2]N(C)C1CCCC1ON=O + [H] (hydrogen atom)	390
C-H	CN(C)[C]1CCCC1ON=O + [H] (hydrogen atom)	370
C-H	CN(C)C1[CH]CCC1ON=O + [H] (hydrogen atom)	414
C-H	CN(C)C1C[CH]CC1ON=O + [H] (hydrogen atom)	409
C-H	CN(C)C1CC[CH]C1ON=O + [H] (hydrogen atom)	409

### C=C(C)C1C(=O)NC(=O)C1P(C)C

bond	radicals formed	bond dissociation enthalpy (kJ/mol)
C-C	C=[C]C1C(=O)NC(=O)C1P(C)C + [CH3] (methyl radical)	422
C-C	C=[C]C + CP(C)C1[CH]C(=O)NC1=O	382
C-P	C=C(C)C1[CH]C(=O)NC1=O + C[P]C	291
C-P	C=C(C)C1C(=O)NC(=O)C1[P]C + [CH3] (methyl radical)	314
C-H	[CH]=C(C)C1C(=O)NC(=O)C1P(C)C + [H] (hydrogen atom)	466
C-H	[CH2]C(=C)C1C(=O)NC(=O)C1P(C)C + [H] (hydrogen atom)	374
C-H	C=C(C)[C]1C(=O)NC(=O)C1P(C)C + [H] (hydrogen atom)	334
N-H	C=C(C)C1C(=O)[N]C(=O)C1P(C)C + [H] (hydrogen atom)	488
C-H	C=C(C)C1[C](P(C)C)C(=O)NC1=O + [H] (hydrogen atom)	367
C-H	[CH2]P(C)C1C(=O)NC(=O)C1C(=C)C + [H] (hydrogen atom)	410

### C#CCCc1cccc(C2CC2)c1

bond	radicals formed	bond dissociation enthalpy (kJ/mol)
C-C	[C]#C + [CH2]Cc1cccc(C2CC2)c1	526
C-C	C#C[CH2] + [CH2]c1cccc(C2CC2)c1	279
C-C	C#CC[CH2] + [c]1cccc(C2CC2)c1	433
C-C	C#CCCc1c[c]ccc1 + [CH]1CC1	471
C-H	[C]#CCCc1cccc(C2CC2)c1 + [H] (hydrogen atom)	557
C-H	C#C[CH]Cc1cccc(C2CC2)c1 + [H] (hydrogen atom)	373
C-H	C#CC[CH]c1cccc(C2CC2)c1 + [H] (hydrogen atom)	376
C-H	C#CCCc1[c]ccc(C2CC2)c1 + [H] (hydrogen atom)	472
C-H	C#CCCc1c[c]cc(C2CC2)c1 + [H] (hydrogen atom)	470
C-H	C#CCCc1cc[c]c(C2CC2)c1 + [H] (hydrogen atom)	470
C-H	C#CCCc1cccc([C]2CC2)c1 + [H] (hydrogen atom)	409
C-H	C#CCCc1cccc(C2[CH]C2)c1 + [H] (hydrogen atom)	452
C-H	C#CCCc1[c]c(C2CC2)ccc1 + [H] (hydrogen atom)	469